Conformers of O=C(N/C=C\[C@@H]1CCCC[C@H]1OC1CCCC1)C1CCCC1, calculated (gas phase, atoms numbered as in the SMILES, hydrogens last, ±0.4 kJ/mol)

conformer,shape,relative energy (kJ/mol)
1,O1-C2-N3-C4 -7°; C2-N3-C4-C5 172°; C4-C5-C6-C7 -153°; C10-C11-O12-C13 -86°; C11-O12-C13-C14 174°; C5 on C6 equatorial; O12 on C11 equatorial; hydrogen bond N3-H···O12 2.02 Å,0.00
2,O1-C2-N3-C4 173°; C2-N3-C4-C5 166°; C4-C5-C6-C7 -151°; C10-C11-O12-C13 -86°; C11-O12-C13-C14 163°; C5 on C6 equatorial; O12 on C11 equatorial; hydrogen bond N3-H···O12 2.07 Å,11.97
3,O1-C2-N3-C4 -4°; C2-N3-C4-C5 -179°; C4-C5-C6-C7 -160°; C10-C11-O12-C13 -156°; C11-O12-C13-C14 -171°; C5 on C6 axial; O12 on C11 axial,22.71
4,O1-C2-N3-C4 -4°; C2-N3-C4-C5 169°; C4-C5-C6-C7 -152°; C10-C11-O12-C13 -87°; C11-O12-C13-C14 -80°; hydrogen bond N3-H···O12 2.10 Å,29.44
5,O1-C2-N3-C4 -1°; C2-N3-C4-C5 -176°; C4-C5-C6-C7 -83°; C10-C11-O12-C13 -165°; C11-O12-C13-C14 -101°; C5 on C6 axial; O12 on C11 axial,31.46